Conformers, computed (isolated molecules, atoms numbered as in the SMILES, hydrogens last, ±0.4 kJ/mol):

**NNc1cc(S(=O)(=O)[C@@H](CO)[C@H](N)Cl)nc(F)n1**

conformer,shape,ΔE (kJ/mol)
1,H19-N1-N2-C3 -53°; N1-N2-C3-C4 179°; C4-C5-S6-O7 -129°; C5-S6-C9-C10 -50°; S6-C9-C10-O11 69°; hydrogen bond O11-H···N13 2.01 Å; hydrogen bond N13-H···N15 2.08 Å,0.00
2,H19-N1-N2-C3 119°; N1-N2-C3-C4 1°; C4-C5-S6-O7 119°; C5-S6-C9-C10 -56°; S6-C9-C10-O11 -160°; hydrogen bond N13-H···O8 2.11 Å,5.38
3,H19-N1-N2-C3 47°; N1-N2-C3-C4 -175°; C4-C5-S6-O7 -113°; C5-S6-C9-C10 92°; S6-C9-C10-O11 -174°; hydrogen bond N13-H···O8 2.12 Å,8.55
4,H19-N1-N2-C3 117°; N1-N2-C3-C4 2°; C4-C5-S6-O7 -111°; C5-S6-C9-C10 92°; S6-C9-C10-O11 -174°; hydrogen bond N13-H···O8 2.11 Å,10.40
5,H19-N1-N2-C3 48°; N1-N2-C3-C4 -175°; C4-C5-S6-O7 11°; C5-S6-C9-C10 -163°; S6-C9-C10-O11 80°; hydrogen bond O11-H···O8 2.05 Å; hydrogen bond N13-H···O11 2.24 Å,15.56

**C#C/C=C/[C@@H]1C[C@@H]1N**

conformer,shape,ΔE (kJ/mol)
1,C3-C4-C5-C6 -143°; C6-C7-N8-H16 84°,0.00
2,C3-C4-C5-C6 21°; C6-C7-N8-H16 87°,9.19
3,C3-C4-C5-C6 -14°; C6-C7-N8-H16 -48°,11.59
4,C3-C4-C5-C6 123°; C6-C7-N8-H16 -42°,15.95

**C#C/C=C\[C@@H]1C[C@H]1N**

conformer,shape,ΔE (kJ/mol)
1,C3-C4-C5-C6 -149°; C6-C7-N8-H16 23°,0.00
2,C3-C4-C5-C6 120°; C6-C7-N8-H16 -88°,2.02
3,C3-C4-C5-C6 35°; C6-C7-N8-H16 157°,2.54
4,C3-C4-C5-C6 34°; C6-C7-N8-H16 146°,9.44